Enthalpies of homolysis (calculated, gas phase, 298.15 K, some bonds left out, machine-learned potential, ±2 kJ/mol):

CC(=CN)[Si](C)(C)C:

bond,radicals formed,enthalpy of homolysis (kJ/mol)
C-C,[CH3] (methyl radical) + C[Si](C)(C)[C]=CN,393
C-Si,C[C]=CN + C[Si](C)C,429
C-Si,CC(=CN)[Si](C)C + [CH3] (methyl radical),389
C-H,[CH2]C(=CN)[Si](C)(C)C + [H] (hydrogen atom),359
C-H,CC(=[C]N)[Si](C)(C)C + [H] (hydrogen atom),447
N-H,CC(=C[NH])[Si](C)(C)C + [H] (hydrogen atom),363
C-H,[CH2][Si](C)(C)C(C)=CN + [H] (hydrogen atom),423

CC(=CO)CC(=O)O:

bond,radicals formed,enthalpy of homolysis (kJ/mol)
C-C,[CH3] (methyl radical) + O=C(O)C[C]=CO,425
C-O,[CH]=C(C)CC(=O)O + [OH] (hydroxyl radical),466
C-C,C[C]=CO + [CH2]C(=O)O,410
C-C,[CH2]C(C)=CO + O=[C]O,331
C-O,CC(=CO)C[C]=O + [OH] (hydroxyl radical),463
C-H,[CH2]C(=CO)CC(=O)O + [H] (hydrogen atom),361
C-H,CC(=[C]O)CC(=O)O + [H] (hydrogen atom),459
O-H,CC(=C[O])CC(=O)O + [H] (hydrogen atom),340
C-H,CC([CH]C(=O)O)=CO + [H] (hydrogen atom),317

CC(=CO)N(C)C:

bond,radicals formed,enthalpy of homolysis (kJ/mol)
C-C,[CH3] (methyl radical) + CN(C)[C]=CO,403
C-O,[CH]=C(C)N(C)C + [OH] (hydroxyl radical),456
C-N,C[C]=CO + C[N]C,390
C-N,C[N]C(C)=CO + [CH3] (methyl radical),245
C-H,[CH2]C(=CO)N(C)C + [H] (hydrogen atom),361
C-H,CC(=[C]O)N(C)C + [H] (hydrogen atom),468
O-H,CC(=C[O])N(C)C + [H] (hydrogen atom),306
C-H,[CH2]N(C)C(C)=CO + [H] (hydrogen atom),390

CC(=CO)c1ccncc1:

bond,radicals formed,enthalpy of homolysis (kJ/mol)
C-C,[CH3] (methyl radical) + OC=[C]c1ccncc1,404
C-O,[CH]=C(C)c1ccncc1 + [OH] (hydroxyl radical),457
C-C,C[C]=CO + [c]1ccncc1,479
C-H,[CH2]C(=CO)c1ccncc1 + [H] (hydrogen atom),363
C-H,CC(=[C]O)c1ccncc1 + [H] (hydrogen atom),454
O-H,CC(=C[O])c1ccncc1 + [H] (hydrogen atom),322
C-H,CC(=CO)c1[c]cncc1 + [H] (hydrogen atom),455
C-H,CC(=CO)c1c[c]ncc1 + [H] (hydrogen atom),449

CC(=COC(F)(F)F)OC(F)(F)F:

bond,radicals formed,enthalpy of homolysis (kJ/mol)
C-C,[CH3] (methyl radical) + FC(F)(F)O[C]=COC(F)(F)F,449
C-O,[CH]=C(C)OC(F)(F)F + [O]C(F)(F)F,451
C-O,CC(=C[O])OC(F)(F)F + F[C](F)F,316
C-F,CC(=CO[C](F)F)OC(F)(F)F + [F] (fluorine atom),535
C-O,C[C]=COC(F)(F)F + [O]C(F)(F)F,449
C-O,CC([O])=COC(F)(F)F + F[C](F)F,303
C-F,CC(=COC(F)(F)F)O[C](F)F + [F] (fluorine atom),535
C-H,[CH2]C(=COC(F)(F)F)OC(F)(F)F + [H] (hydrogen atom),367
C-H,CC(=[C]OC(F)(F)F)OC(F)(F)F + [H] (hydrogen atom),478

CC(=CP(C)C)OC(F)(F)F:

bond,radicals formed,enthalpy of homolysis (kJ/mol)
C-C,[CH3] (methyl radical) + CP(C)C=[C]OC(F)(F)F,432
C-P,[CH]=C(C)OC(F)(F)F + C[P]C,367
C-P,C[P]C=C(C)OC(F)(F)F + [CH3] (methyl radical),293
C-O,C[C]=CP(C)C + [O]C(F)(F)F,448
C-O,CC([O])=CP(C)C + F[C](F)F,306
C-F,CC(=CP(C)C)O[C](F)F + [F] (fluorine atom),530
C-H,[CH2]C(=CP(C)C)OC(F)(F)F + [H] (hydrogen atom),372
C-H,CC(=[C]P(C)C)OC(F)(F)F + [H] (hydrogen atom),427
C-H,[CH2]P(C)C=C(C)OC(F)(F)F + [H] (hydrogen atom),410